Conformers, calculated (gas phase, atoms numbered as in the SMILES, hydrogens last, from a machine-learned potential, ±0.004 eV)

**NNC#C[C@H]1CCCN1**

conformer,shape,ΔE (eV)
1,H10-N1-N2-C3 31°,0.000
2,H10-N1-N2-C3 83°,0.004
3,H10-N1-N2-C3 -32°,0.010
4,H10-N1-N2-C3 -88°,0.102
5,H10-N1-N2-C3 -89°,0.108

**C=C[C@H](OC(C)=O)C(N)=O**

conformer,shape,ΔE (eV)
1,C1-C2-C3-O4 -115°; C2-C3-O4-C5 151°; C3-O4-C5-C6 -175°; C2-C3-C8-N9 -162°; C3-C8-N9-H18 -9°; hydrogen bond N9-H···O7 2.10 Å,0.000
2,C1-C2-C3-O4 -6°; C2-C3-O4-C5 146°; C3-O4-C5-C6 -178°; C2-C3-C8-N9 112°; C3-C8-N9-H18 -8°,0.010
3,C1-C2-C3-O4 -110°; C2-C3-O4-C5 87°; C3-O4-C5-C6 -176°; C2-C3-C8-N9 125°; C3-C8-N9-H18 -179°,0.026
4,C1-C2-C3-O4 -124°; C2-C3-O4-C5 178°; C3-O4-C5-C6 174°; C2-C3-C8-N9 -98°; C3-C8-N9-H18 -27°,0.032
5,C1-C2-C3-O4 137°; C2-C3-O4-C5 155°; C3-O4-C5-C6 -179°; C2-C3-C8-N9 100°; C3-C8-N9-H18 -175°,0.049

**N=CCc1ccccc1**

conformer,shape,ΔE (eV)
1,N1-C2-C3-C4 0°; C2-C3-C4-C5 -88°,0.000
2,N1-C2-C3-C4 119°; C2-C3-C4-C5 -74°,0.004
3,N1-C2-C3-C4 122°; C2-C3-C4-C5 113°,0.049

**C[C@](C#Cc1cc(CO)no1)(NC(=O)CO)C(=O)O**

conformer,shape,ΔE (eV)
1,C6-C7-C8-O9 58°; C7-C8-O9-H26 64°; C1-C2-N12-C13 -54°; C2-N12-C13-O14 -7°; N12-C13-C15-O16 -5°; hydrogen bond O19-H···O14 1.67 Å,0.000
2,C6-C7-C8-O9 -55°; C7-C8-O9-H26 -66°; C1-C2-N12-C13 -74°; C2-N12-C13-O14 6°; N12-C13-C15-O16 -176°; hydrogen bond O16-H···O14 2.01 Å,0.011
3,C6-C7-C8-O9 178°; C7-C8-O9-H26 6°; C1-C2-N12-C13 -172°; C2-N12-C13-O14 -7°; N12-C13-C15-O16 -17°; hydrogen bond O9-H···N10 2.11 Å,0.037
4,C6-C7-C8-O9 -58°; C7-C8-O9-H26 -64°; C1-C2-N12-C13 -73°; C2-N12-C13-O14 10°; N12-C13-C15-O16 -6°,0.040
5,C6-C7-C8-O9 43°; C7-C8-O9-H26 -176°; C1-C2-N12-C13 -54°; C2-N12-C13-O14 -8°; N12-C13-C15-O16 -5°; hydrogen bond O19-H···O14 1.67 Å,0.041